Calculated proton affinities (isolated molecules, 298.15 K, machine-learned potential, ±0.02 eV):

O=CN1CC(S)CC1=O

{"ion_formed": "O=CN1CC(S)CC1=[OH+]", "atom": "O", "proton_affinity_ev": 8.793}
{"ion_formed": "O=C1CC(S)CN1C=[OH+]", "atom": "O", "proton_affinity_ev": 8.779}
{"ion_formed": "O=CN1CC([SH2+])CC1=O", "atom": "S", "proton_affinity_ev": 7.781}

C=CC1=CC(=O)OC1=O

{"ion_formed": "C=CC1=CC(=[OH+])OC1=O", "atom": "O", "proton_affinity_ev": 8.210}
{"ion_formed": "C=CC1=CC(=O)OC1=[OH+]", "atom": "O", "proton_affinity_ev": 8.054}

CCC1=CC(=O)OC1=O

{"ion_formed": "CCC1=CC(=[OH+])OC1=O", "atom": "O", "proton_affinity_ev": 8.194}
{"ion_formed": "CCC1=CC(=O)OC1=[OH+]", "atom": "O", "proton_affinity_ev": 8.137}

COC1=CC(=O)OC1=O

{"ion_formed": "COC1=CC(=[OH+])OC1=O", "atom": "O", "proton_affinity_ev": 8.302}
{"ion_formed": "COC1=CC(=O)OC1=[OH+]", "atom": "O", "proton_affinity_ev": 8.121}
{"ion_formed": "C[OH+]C1=CC(=O)OC1=O", "atom": "O", "proton_affinity_ev": 6.980}